Calculated isomers (gas phase, 298.15 K)

**C19H23NOS (±4 kJ/mol)**

isomer: ΔH relative to the lowest isomer listed (kJ/mol)
CC(C)c1ncc(CC[C@H](C=O)c2cccc3c2CCC3)s1: 0
CCO[C@H]1CC[C@H]2CC[C@H]2[C@@H]1Sc1ccc2cccnc2c1: 103

**C12H20OSi (±1 kJ/mol)**

CC(=O)C[C@@H]1C=C[C@H]([Si](C)(C)C)C=C1: 0
CC(=O)C[C@@H]1C=C[C@@H]([Si](C)(C)C)C=C1: 1

**C17H23N3 (±4 kJ/mol)**

c1cc2ncnc(CCCC3CCCCCC3)c2cn1: 0
CCc1ccc(C)cc1[C@H](CN)CCc1cnccn1: 18
C=C[C@]1(/N=C/c2ccc3c(c2)NCC3)CCCCCN1: 117
C(#Cn1cncn1)[C@H]1CCC[C@@H]2[C@H]3CCCC[C@H]3C[C@H]21: 186